**Geometry and vibrations, calculated (isolated molecules, Å, at the energy minimum)**

O=C(Oc1ccc(OC2CCCC2)cc1)[C@@H]1CCC[C@H]1NCO, C18H25NO4

48
O=C(Oc1ccc(OC2CCCC2)cc1)[C@@H]1CCC[C@H]1NCO C18H25NO4
O -0.2945 1.5182 -0.7720
C 0.8232 1.8212 -0.4452
O 1.6408 1.0099 0.2728
C 1.1269 -0.2381 0.6342
C 1.0433 -1.2544 -0.2962
C 0.5745 -2.5086 0.0880
C 0.1977 -2.7304 1.4114
O -0.2515 -3.9159 1.9024
C -0.5347 -4.9734 0.9819
C -1.8234 -4.6969 0.2156
C -2.9302 -4.9261 1.2580
C -2.3310 -5.8992 2.3028
C -0.8952 -6.1795 1.8304
C 0.2934 -1.6932 2.3409
C 0.7564 -0.4466 1.9535
C 1.5116 3.1128 -0.7751
C 2.0862 3.8609 0.4407
C 2.0524 5.3549 0.0326
C 1.4469 5.3963 -1.3799
C 0.6008 4.1315 -1.4460
N 0.2439 3.7227 -2.7942
C -0.5163 4.6826 -3.5397
O -1.6913 5.1731 -2.8989
H 1.3341 -1.0704 -1.3204
H 0.5059 -3.2912 -0.6509
H 0.3349 -5.1487 0.3459
H -1.8981 -5.4223 -0.5969
H -1.8499 -3.7013 -0.2227
H -3.8338 -5.3199 0.7968
H -3.1946 -3.9827 1.7313
H -2.3169 -5.4338 3.2859
H -2.9082 -6.8178 2.3871
H -0.8641 -7.0638 1.1926
H -0.1890 -6.3232 2.6454
H -0.0015 -1.8855 3.3622
H 0.8309 0.3639 2.6642
H 2.3192 2.8728 -1.4734
H 3.0850 3.5102 0.6867
H 1.4613 3.6868 1.3166
H 1.4277 5.9165 0.7256
H 3.0422 5.8057 0.0582
H 2.2272 5.3277 -2.1415
H 0.8725 6.3025 -1.5615
H -0.2853 4.2707 -0.8130
H -0.2553 2.8422 -2.7423
H 0.0888 5.5689 -3.7121
H -0.7667 4.2339 -4.5019
H -2.2958 4.4372 -2.7798

Frequencies (harmonic, cm-1): 6, 18, 26, 32, 34, 45, 51, 61, 77, 104, 111, 142, 149, 154, 190, 216, 249, 268, 314, 329, 343, 377, 411, 428, 435, 448, 477, 514, 523, 567, 593, 622, 642, 654, 687, 692, 721, 763, 771, 801, 811, 814, 820, 826, 842, 859, 882, 902, 906, 928, 931, 946, 951, 963, 967, 972, 996, 1005, 1022, 1025, 1028, 1030, 1033, 1062, 1075, 1104, 1119, 1130, 1142, 1176, 1185, 1193, 1206, 1208, 1217, 1226, 1234, 1244, 1248, 1257, 1278, 1280, 1296, 1307, 1316, 1321, 1322, 1327, 1329, 1330, 1339, 1342, 1362, 1365, 1378, 1390, 1395, 1416, 1435, 1451, 1480, 1493, 1496, 1498, 1503, 1515, 1522, 1523, 1525, 1546, 1641, 1660, 1793, 2986, 3038, 3043, 3046, 3052, 3053, 3060, 3066, 3067, 3070, 3078, 3102, 3103, 3114, 3115, 3120, 3127, 3129, 3131, 3198, 3201, 3212, 3224, 3514, 3831
Zero-point energy: 1084.9 kJ/mol
Entropy at 298.15 K (vibrations below 60 cm^-1 counted as 60): 664.9 J/(mol K)
Rotational constants (GHz): 0.625, 0.087, 0.080

O=C(Oc1ccc(Oc2csnn2)nn1)[C@@H]1CCNCO1, C11H11N5O4S

32
O=C(Oc1ccc(Oc2csnn2)nn1)[C@@H]1CCNCO1 C11H11N5O4S
O -1.0817 -0.5974 1.3606
C -1.4699 0.2124 0.5664
O -0.6618 0.7957 -0.3604
C 0.6652 0.4185 -0.3009
C 1.0554 -0.8459 -0.7704
C 2.3891 -1.1220 -0.7276
C 3.2206 -0.1060 -0.2201
O 4.5354 -0.4212 -0.1907
C 5.5044 0.4249 0.2537
C 5.4600 1.7085 0.7323
S 7.0507 2.1398 1.0926
N 7.6739 0.6598 0.6125
N 6.7466 -0.1298 0.1995
N 2.7972 1.0604 0.1988
N 1.4768 1.3277 0.1616
C -2.8898 0.7710 0.4917
C -3.8781 -0.1564 1.1893
C -4.1303 -1.3871 0.3239
N -4.4596 -1.0290 -1.0549
C -3.4796 -0.1370 -1.5926
O -3.2812 1.0571 -0.8319
H 0.3242 -1.5491 -1.1388
H 2.8157 -2.0564 -1.0571
H 4.6030 2.3387 0.8657
H -2.8432 1.7344 1.0034
H -4.8090 0.3956 1.3247
H -3.4947 -0.4358 2.1690
H -3.2333 -2.0099 0.2985
H -4.9334 -1.9950 0.7351
H -5.3712 -0.5903 -1.0924
H -3.7739 0.1997 -2.5815
H -2.5276 -0.6762 -1.6603

Frequencies (harmonic, cm-1): 5, 26, 28, 36, 46, 64, 97, 137, 139, 184, 227, 282, 293, 315, 328, 361, 387, 434, 444, 454, 501, 518, 528, 552, 574, 587, 625, 634, 648, 687, 695, 755, 791, 801, 811, 824, 835, 858, 867, 886, 904, 907, 917, 943, 993, 994, 1003, 1040, 1055, 1065, 1114, 1124, 1128, 1158, 1184, 1205, 1222, 1255, 1267, 1279, 1292, 1325, 1339, 1351, 1374, 1377, 1377, 1382, 1390, 1417, 1475, 1479, 1498, 1504, 1512, 1538, 1610, 1647, 1807, 3006, 3046, 3056, 3067, 3110, 3120, 3145, 3217, 3231, 3308, 3525
Zero-point energy: 613.3 kJ/mol
Entropy at 298.15 K (vibrations below 60 cm^-1 counted as 60): 571.6 J/(mol K)
Rotational constants (GHz): 1.189, 0.093, 0.091

O=C(Oc1ccc2[nH]cnc2c1)c1nnon1, C9H5N5O3

22
O=C(Oc1ccc2[nH]cnc2c1)c1nnon1 C9H5N5O3
O 1.2101 2.1548 -0.9247
C 0.1698 1.8987 -1.4546
O -0.6841 0.9189 -1.1300
C -0.3144 0.0813 -0.0646
C -0.2623 0.6069 1.2318
C 0.0359 -0.2169 2.3030
C 0.2678 -1.5605 2.0193
N 0.5782 -2.6439 2.8115
C 0.6844 -3.7234 1.9777
N 0.4726 -3.4402 0.7218
C 0.2081 -2.0806 0.7165
C -0.0888 -1.2435 -0.3605
C -0.3564 2.6679 -2.6138
N 0.3270 3.7320 -3.1664
N -0.3583 4.1635 -4.1167
O -1.5245 3.3713 -4.1999
N -1.4776 2.4421 -3.2322
H -0.4485 1.6593 1.3837
H 0.0824 0.1769 3.3076
H 0.7032 -2.6491 3.8062
H 0.9210 -4.7033 2.3573
H -0.1457 -1.6122 -1.3733

Frequencies (harmonic, cm-1): 18, 36, 43, 63, 142, 190, 213, 240, 301, 340, 376, 433, 446, 455, 490, 542, 607, 615, 632, 655, 660, 685, 767, 770, 798, 802, 825, 859, 882, 910, 944, 947, 962, 964, 1040, 1081, 1106, 1123, 1148, 1203, 1218, 1272, 1291, 1324, 1353, 1381, 1428, 1482, 1489, 1526, 1534, 1559, 1638, 1679, 1824, 3201, 3219, 3223, 3255, 3681
Zero-point energy: 382.1 kJ/mol
Entropy at 298.15 K (vibrations below 60 cm^-1 counted as 60): 476.2 J/(mol K)
Rotational constants (GHz): 1.906, 0.197, 0.189

O=C(Oc1ccc2c(c1)CCC2)[C@@H]1C[C@@H]2[C@@H]3CCSC[C@@H]3[C@@H]2C1, C20H24O2S

47
O=C(Oc1ccc2c(c1)CCC2)[C@@H]1C[C@@H]2[C@@H]3CCSC[C@@H]3[C@@H]2C1 C20H24O2S
O 0.7965 -0.4789 0.1137
C -0.3459 -0.5335 -0.2508
O -0.7213 -0.7355 -1.5423
C 0.2956 -0.8607 -2.4917
C 0.3842 0.1221 -3.4646
C 1.3340 0.0008 -4.4767
C 2.1705 -1.1054 -4.4908
C 2.0643 -2.0841 -3.5012
C 1.1250 -1.9735 -2.4873
C 3.0929 -3.1628 -3.7212
C 3.4868 -2.9566 -5.1941
C 3.2798 -1.4536 -5.4499
C -1.5480 -0.3361 0.6308
C -1.7418 1.1554 0.9609
C -2.7048 1.1281 2.1485
C -2.3821 1.9713 3.4104
C -1.5284 3.2245 3.3339
C -0.9241 3.5148 4.7013
S 0.2753 2.2363 5.2170
C -0.2018 0.8657 4.1241
C -1.7084 0.7288 4.0594
C -2.3106 -0.1596 2.9248
C -1.4065 -0.9972 2.0103
H -0.2936 0.9626 -3.4276
H 1.4064 0.7628 -5.2411
H 1.0303 -2.7185 -1.7101
H 2.7144 -4.1633 -3.5174
H 3.9491 -2.9953 -3.0624
H 2.8010 -3.5214 -5.8266
H 4.4988 -3.2903 -5.4143
H 3.0370 -1.2288 -6.4873
H 4.1813 -0.8901 -5.1944
H -2.4310 -0.7092 0.1123
H -2.1147 1.7279 0.1125
H -0.7710 1.5665 1.2403
H -3.7367 1.1869 1.8036
H -3.3079 2.2080 3.9379
H -2.1330 4.0766 3.0163
H -0.7242 3.1168 2.6049
H -0.3784 4.4561 4.6998
H -1.7137 3.5797 5.4503
H 0.2379 1.0213 3.1399
H 0.2669 -0.0192 4.5544
H -2.0785 0.4882 5.0553
H -3.1634 -0.7286 3.2901
H -1.6965 -2.0466 1.9842
H -0.3615 -0.9526 2.3150

Frequencies (harmonic, cm-1): 3, 16, 20, 40, 62, 79, 138, 148, 166, 172, 178, 195, 234, 241, 297, 301, 322, 344, 355, 364, 430, 448, 456, 462, 495, 525, 548, 566, 592, 622, 644, 663, 705, 724, 743, 753, 767, 768, 779, 792, 827, 834, 847, 870, 878, 888, 896, 904, 921, 928, 940, 946, 959, 964, 982, 1012, 1014, 1022, 1040, 1054, 1066, 1073, 1083, 1107, 1117, 1128, 1131, 1145, 1154, 1156, 1173, 1184, 1185, 1211, 1218, 1234, 1244, 1245, 1253, 1260, 1270, 1277, 1283, 1288, 1292, 1301, 1316, 1317, 1324, 1325, 1336, 1346, 1350, 1356, 1362, 1383, 1402, 1407, 1463, 1482, 1487, 1489, 1492, 1496, 1508, 1509, 1512, 1524, 1640, 1661, 1805, 3028, 3032, 3039, 3046, 3049, 3054, 3056, 3061, 3067, 3071, 3073, 3077, 3088, 3092, 3095, 3096, 3108, 3109, 3113, 3116, 3121, 3183, 3199, 3206
Zero-point energy: 1055.3 kJ/mol
Entropy at 298.15 K (vibrations below 60 cm^-1 counted as 60): 603.7 J/(mol K)
Rotational constants (GHz): 0.638, 0.086, 0.084